Heats of reaction, calculated (gas phase, 298.15 K, ±0.8 kcal/mol)

reaction	type	reaction enthalpy (kcal/mol)
O=CCC=CC(=O)Cc1ccccc1 + O[N+](=O)[O-] -> O=CCC=CC(=O)Cc1ccc([N+](=O)[O-])cc1 + O	nitration of the aromatic ring with nitric acid	-29.8
O=CCC=CC(=O)Cc1ccccc1 + [H][H] -> O=C(C=CCCO)Cc1ccccc1	hydrogenation of the C=O bond	-18.4
O=CCC=CC(=O)Cc1ccccc1 + O -> O=CCCC(O)C(=O)Cc1ccccc1	addition of water to the C=C bond	-12.4
O=CCC=CC(=O)Cc1ccccc1 + Cl -> O=CCC(Cl)CC(=O)Cc1ccccc1	addition of hydrogen chloride to the C=C bond	-14.3
O=CCC=CC(=O)Cc1ccccc1 + C -> C=CCC=O + CC(=O)Cc1ccccc1	exchange of groups with methane	6.0
O=CCC=CC(=O)Cc1ccccc1 + CN -> CN=C(C=CCC=O)Cc1ccccc1 + O	imine formation with methylamine	-1.1
O=CCC=CC(=O)Cc1ccccc1 + CO -> COC(O)CC=CC(=O)Cc1ccccc1	addition of methanol to the carbonyl group	-13.5
O=CCC=CC(=O)Cc1ccccc1 + BrBr -> O=CCC(Br)C(Br)C(=O)Cc1ccccc1	addition of bromine to the C=C bond	-24.6
C#CC(O)=CC(=O)CS(C)(=O)=O + C -> C#CC(=C)O + CC(=O)CS(C)(=O)=O	exchange of groups with methane	13.0
C#CC(O)=CC(=O)CS(C)(=O)=O + O -> C#CC(O)(O)CC(=O)CS(C)(=O)=O	addition of water to the C=C bond	-3.1
C#CC(O)=CC(=O)CS(C)(=O)=O + Br -> C#CC(O)C(Br)C(=O)CS(C)(=O)=O	addition of hydrogen bromide to the C=C bond	2.6
C#CC(O)=CC(=O)CS(C)(=O)=O + BrBr -> C#CC(O)(Br)C(Br)C(=O)CS(C)(=O)=O	addition of bromine to the C=C bond	-7.3
C#CC(O)=CC(=O)CS(C)(=O)=O + CO -> C#CC(O)=CC(O)(CS(C)(=O)=O)OC	addition of methanol to the carbonyl group	-6.1
C#CC(O)=CC(=O)CS(C)(=O)=O + CN -> C#CC(O)=CC(CS(C)(=O)=O)=NC + O	imine formation with methylamine	-2.4
C#CC(O)=CC(=O)CS(C)(=O)=O + [H][H] -> C#CC(O)CC(=O)CS(C)(=O)=O	hydrogenation of the C=C bond	-14.5
C#CC(O)=CC(=O)CS(C)(=O)=O + ClCl -> C#CC(O)=CC(=O)CS(=O)(=O)CCl + Cl	chlorination of a saturated carbon	-22.8
C#CC(O)=CC(=O)Cc1ccncc1 + O[N+](=O)[O-] -> C#CC(O)=CC(=O)Cc1ccncc1[N+](=O)[O-] + O	nitration of the aromatic ring with nitric acid	-27.4
C#CC(O)=CC(=O)Cc1ccncc1 + O -> C#CC(O)C(O)C(=O)Cc1ccncc1	addition of water to the C=C bond	4.8
C#CC(O)=CC(=O)Cc1ccncc1 + BrBr -> C#CC(O)(Br)C(Br)C(=O)Cc1ccncc1	addition of bromine to the C=C bond	-7.5
C#CC(O)=CC(=O)Cc1ccncc1 + ClCl -> C#CC(O)=CC(=O)Cc1ccncc1Cl + Cl	chlorination of the aromatic ring	-29.0
C#CC(O)=CC(=O)Cc1ccncc1 + Br -> C#CC(O)C(Br)C(=O)Cc1ccncc1	addition of hydrogen bromide to the C=C bond	2.2
C#CC(O)=CC(=O)Cc1ccncc1 + [H][H] -> C#CC(O)=CC(O)Cc1ccncc1	hydrogenation of the C=O bond	-6.6
C#CC(O)=CC(=O)Cc1ccncc1 + Br -> C#CC(O)(Br)CC(=O)Cc1ccncc1	addition of hydrogen bromide to the C=C bond	-2.7
C#CC(O)=CC(=O)Cc1ccncc1 + C=CC=C -> C#CC1(O)CC=CCC1C(=O)Cc1ccncc1	Diels-Alder reaction with 1,3-butadiene	-28.2
C#CCC(=O)C=C(O)C=C + Br -> C#CCC(=O)C=C(O)CCBr	addition of hydrogen bromide to the C=C bond	-14.4
C#CCC(=O)C=C(O)C=C + C -> C#CCC(=O)C=CO + C=CC	exchange of groups with methane	11.0
C#CCC(=O)C=C(O)C=C + BrBr -> C#CCC(=O)C(Br)C(O)(Br)C=C	addition of bromine to the C=C bond	-9.2
C#CCC(=O)C=C(O)C=C + C=C -> C#CCC(=O)C1CCCC=C1O	Diels-Alder reaction with ethylene	-27.7
C#CCC(=O)C=C(O)C=C + [H][H] -> C#CCC(O)C=C(O)C=C	hydrogenation of the C=O bond	-6.5
C#CCC(=O)C=C(O)C=C + CO -> C#CCC(O)(C=C(O)C=C)OC	addition of methanol to the carbonyl group	-1.6
C#CCC(=O)C=C(O)C=C + Cl -> C#CCC(=O)C=C(O)C(C)Cl	addition of hydrogen chloride to the C=C bond	-12.2
C#CCC(=O)C=C(O)C=C + C=CC=C -> C#CCC(=O)C=C(O)C1CC=CCC1	Diels-Alder reaction with 1,3-butadiene	-37.8